Calculated reaction thermochemistry (isolated molecules, 298.15 K, ±0.5 to 1 kcal/mol):

reaction: type | ΔH (kcal/mol)
COC(=O)C(C#N)CCO = COC(=O)C(C#N)CC=O + hydrogen ([H][H]): loss of hydrogen from the alcohol | 17.4
COC(=O)C(C#N)CCO + water (O) = COC(=O)C(CCO)C(N)=O: addition of water to the C≡N bond | -23.3
CC(C)(C)COC(=O)CC(N)=O + chlorine (ClCl) = CC(C)(CCl)COC(=O)CC(N)=O + hydrogen chloride (Cl): chlorination of a saturated carbon | -28.5
CC(C)(C)COC(=O)CC(N)=O + methane (C) = CC(C)(C)COC=O + CCC(N)=O: exchange of groups with methane | 10.0
C=CC=CC1CCC1 + 1,3-butadiene (C=CC=C) = C=CC1CC=CCC1C1CCC1: Diels-Alder reaction with 1,3-butadiene | -34.8
C=CC=CC1CCC1 + hydrogen ([H][H]) = C=CCCC1CCC1: hydrogenation of the C=C bond | -23.8
O=C(COC(F)(F)F)Cc1cccs1 + chlorine (ClCl) = O=C(Cc1cccs1)C(Cl)OC(F)(F)F + hydrogen chloride (Cl): chlorination of a saturated carbon | -25.1
O=C(COC(F)(F)F)Cc1cccs1 + methane (C) = 2-(2-oxopropyl)thiophene (CC(=O)Cc1cccs1) + COC(F)(F)F: exchange of groups with methane | 1.3
CC(C)(C)C1CCCC1C(C)(C)C + chlorine (ClCl) = CC(C)(C)C1CCCC1(Cl)C(C)(C)C + hydrogen chloride (Cl): chlorination of a saturated carbon | -25.5
CC(C)(C)C1CCCC1C(C)(C)C + chlorine (ClCl) = CC(C)(C)C1CCC(Cl)C1C(C)(C)C + hydrogen chloride (Cl): chlorination of a saturated carbon | -31.6
CNC(OC(=O)c1cccnc1)c1nnsc1OCN + methane (C) = CNC(OC=O)c1nnsc1OCN + 3-methylpyridine (Cc1cccnc1): exchange of groups with methane | 11.0
CNC(OC(=O)c1cccnc1)c1nnsc1OCN + methane (C) = CNCOC(=O)c1cccnc1 + Cc1nnsc1OCN: exchange of groups with methane | 4.5